Tautomers (calculated, gas phase, 298.15 K, machine-learned potential, ±0.5 kcal/mol):

tautomer A,tautomer B,ΔH (A to B) (kcal/mol),ΔG (A to B) (kcal/mol)
CC(C)COC(=O)NCC#N,CC(C)COC(O)=NCC#N,17.3,17.5
C=CCC(=O)NC[N+](=O)[O-],C=CC=C(O)NC[N+](=O)[O-],19.4,19.6
C=CCC(=O)NC[N+](=O)[O-],C=CCC(=O)NC=[N+]([O-])O,11.2,10.9
C=CCC(=O)NC[N+](=O)[O-],C=CC=C(O)NC=[N+]([O-])O,29.2,28.6
C=CCC(=O)NC[N+](=O)[O-],C=CCC(O)=NC=[N+]([O-])O,23.9,24.7